## Conformers (computed, isolated molecules, atoms numbered as in the SMILES, hydrogens last, ±0.4 kJ/mol)

### O/N=C/C(F)(F)[C@@H]1CS[C@H]1CCC[C@H]1CC[C@@H](Cl)CN1

conformer: shape, energy above the lowest (kJ/mol)
1: H21-O1-N2-C3 180°; N2-C3-C4-F5 119°; C3-C4-C7-C8 -67°; S9-C10-C11-C12 -79°; C10-C11-C12-C13 62°; C13 on C14 equatorial; Cl18 on C17 axial, 0.0
2: H21-O1-N2-C3 180°; N2-C3-C4-F5 119°; C3-C4-C7-C8 -68°; S9-C10-C11-C12 -77°; C10-C11-C12-C13 63°; C13 on C14 equatorial; Cl18 on C17 axial, 1.9
3: H21-O1-N2-C3 -180°; N2-C3-C4-F5 117°; C3-C4-C7-C8 -66°; S9-C10-C11-C12 177°; C10-C11-C12-C13 177°; C13 on C14 equatorial; Cl18 on C17 axial, 2.5
4: H21-O1-N2-C3 -180°; N2-C3-C4-F5 135°; C3-C4-C7-C8 -177°; S9-C10-C11-C12 64°; C10-C11-C12-C13 -172°; C13 on C14 equatorial; Cl18 on C17 axial, 4.5
5: H21-O1-N2-C3 178°; N2-C3-C4-F5 26°; C3-C4-C7-C8 178°; S9-C10-C11-C12 -65°; C10-C11-C12-C13 -179°; C13 on C14 equatorial; Cl18 on C17 axial, 5.8

### O/N=C/[C@@H](N[C@@H]1NCCCO1)[C@H]1CCCCC[C@H]1C(F)(F)F

1: H23-O1-N2-C3 179°; N2-C3-C4-N5 -2°; C3-C4-N5-C6 -83°; C4-N5-C6-N7 -74°; C3-C4-C12-C13 174°; N5 on C6 equatorial, 0.0
2: H23-O1-N2-C3 179°; N2-C3-C4-N5 120°; C3-C4-N5-C6 -141°; C4-N5-C6-N7 -127°; C3-C4-C12-C13 64°; N5 on C6 equatorial, 3.0
3: H23-O1-N2-C3 -177°; N2-C3-C4-N5 102°; C3-C4-N5-C6 -174°; C4-N5-C6-N7 164°; C3-C4-C12-C13 -46°; N5 on C6 equatorial, 12.1
4: H23-O1-N2-C3 180°; N2-C3-C4-N5 6°; C3-C4-N5-C6 -152°; C4-N5-C6-N7 41°; C3-C4-C12-C13 -70°; N5 on C6 equatorial, 12.4
5: H23-O1-N2-C3 -180°; N2-C3-C4-N5 105°; C3-C4-N5-C6 35°; C4-N5-C6-N7 -174°; C3-C4-C12-C13 64°, 13.9

### O/N=C/[C@@H](N[C@H]1NCCCO1)[C@@H]1CCCCC[C@@H]1C(F)(F)F

1: H23-O1-N2-C3 -176°; N2-C3-C4-N5 101°; C3-C4-N5-C6 -75°; C4-N5-C6-N7 170°; C3-C4-C12-C13 -176°; N5 on C6 equatorial, 0.0
2: H23-O1-N2-C3 -180°; N2-C3-C4-N5 121°; C3-C4-N5-C6 -151°; C4-N5-C6-N7 163°; C3-C4-C12-C13 54°; N5 on C6 equatorial, 7.0
3: H23-O1-N2-C3 179°; N2-C3-C4-N5 116°; C3-C4-N5-C6 -63°; C4-N5-C6-N7 175°; C3-C4-C12-C13 -74°; N5 on C6 equatorial, 8.1
4: H23-O1-N2-C3 -180°; N2-C3-C4-N5 108°; C3-C4-N5-C6 -74°; C4-N5-C6-N7 170°; C3-C4-C12-C13 48°; N5 on C6 equatorial, 8.7
5: H23-O1-N2-C3 -179°; N2-C3-C4-N5 114°; C3-C4-N5-C6 -84°; C4-N5-C6-N7 172°; C3-C4-C12-C13 177°; N5 on C6 equatorial, 12.4